## Computed isomers of C10H9F3O (gas phase, 298.15 K, machine-learned potential, ±3 kJ/mol)

isomer: ΔH relative to the lowest isomer listed (kJ/mol)
- O/C(=C\C(F)(F)F)Cc1ccccc1: 0.0
- C=C(C)c1ccc(OC(F)(F)F)cc1: 19.4
- FC(F)(F)[C@@H]1CCC=C1c1ccco1: 44.2
- C#CC[C@H]1C=C[C@H](OC(F)(F)F)C=C1: 226.7